## Computed isomers (gas phase, 298.15 K)

### C8H12O2 (±1.9 kJ/mol)

{"isomer": "C=C[C@@H]1CC[C@H](C(=O)O)C1", "enthalpy_above_the_lowest_of_these_kj_per_mol": 0.0}
{"isomer": "CC(=O)[C@@H]1CC[C@H](C=O)C1", "enthalpy_above_the_lowest_of_these_kj_per_mol": 26.0}
{"isomer": "C=CC[C@@H]1CC[C@H]1C(=O)O", "enthalpy_above_the_lowest_of_these_kj_per_mol": 76.1}
{"isomer": "O=C(O)[C@@H]1CC[C@H]1C1CC1", "enthalpy_above_the_lowest_of_these_kj_per_mol": 99.7}
{"isomer": "CC(=O)[C@@H]1CC[C@H]1[C@@H]1CO1", "enthalpy_above_the_lowest_of_these_kj_per_mol": 192.3}

### C8H16O2S (±0.9 kJ/mol)

{"isomer": "C[S@@](=O)[C@H]1CC[C@@H](CCO)C1", "enthalpy_above_the_lowest_of_these_kj_per_mol": 0.0}
{"isomer": "C[S@@](=O)[C@@H]1CC[C@@H](CCO)C1", "enthalpy_above_the_lowest_of_these_kj_per_mol": 0.4}
{"isomer": "C[S@@](=O)[C@H]1CC[C@H](CCO)C1", "enthalpy_above_the_lowest_of_these_kj_per_mol": 0.7}
{"isomer": "C[S@@](=O)[C@@H]1CC[C@H](CCO)C1", "enthalpy_above_the_lowest_of_these_kj_per_mol": 0.9}